## Calculated enthalpies of isomers (gas phase, 298.15 K)

### C9H15NOS (±0.01 eV)

isomer: ΔH relative to the lowest isomer listed (eV)
CC(=O)[C@@H]1C[C@@H]2CCNC[C@H]2S1: 0.049
CC(=O)[C@@H]1C[C@@H]2CCNC[C@@H]2S1: 0.044
CC(=O)[C@@H]1C[C@H]2CCNC[C@@H]2S1: 0.017
CC(=O)[C@@H]1C[C@H]2CCNC[C@H]2S1: 0.000

### C15H20O (±0.011 eV)

C=C[C@H]1CC[C@@H](c2ccc(OC)cc2)CC1: 0.073
C=C[C@H]1CC[C@H](c2ccc(OC)cc2)CC1: 0.000

### C9H16O3S (±0.02 eV)

C=CC1([C@@H](O)S(C)(=O)=O)CCCC1: 0.544
CS(=O)(=O)[C@@H]1CC[C@@H](O)[C@@H]2CC[C@@H]21: 0.454
COC(=O)[C@@]1(OC)CCCCCS1: 0.148
CS(=O)(=O)[C@@H]1CC[C@@H]2CCC[C@@H]2O1: 0.000

### C17H15N5 (±0.014 eV)

C(=N/[C@@H]1CCCc2cc3ncnnc3cc21)/c1cccnc1: 0.254
C(=N\[C@@H]1CCCc2cc3ncnnc3cc21)/c1cccnc1: 0.000

### C9H13ClO (±0.009 eV)

C=C[C@@H](Cl)O/C=C\C1CCC1: 0.010
C=C[C@@H](Cl)O/C=C/C1CCC1: 0.000

### C6H13N (±0.007 eV)

CC/C=C\N(C)C: 0.203
CC/C=C/N(C)C: 0.000

### C8H6 (±0.008 eV)

C#C/C=C/C=C/C#C: 0.013
C#C/C=C\C=C\C#C: 0.010
C#C/C=C\C=C/C#C: 0.000

### C10H14O (±0.009 eV)

C#CC/C=C/OCC(=C)CC: 0.003
C#CC/C=C\OCC(=C)CC: 0.000